Conformers, calculated (gas phase, atoms numbered as in the SMILES, hydrogens last, ±0.004 eV)

**c1ccc(CN[C@H]2OCN[C@H]2NCc2cnccn2)nc1**

conformer: shape | ΔE (eV)
1: C3-C4-C5-N6 151°; C4-C5-N6-C7 -81°; C5-N6-C7-O8 45°; N10-C11-N12-C13 -46°; C11-N12-C13-C14 78° | 0.000
2: C3-C4-C5-N6 -166°; C4-C5-N6-C7 65°; C5-N6-C7-O8 103°; N10-C11-N12-C13 -80°; C11-N12-C13-C14 -174°; hydrogen bond N6-H···N12 2.20 Å; hydrogen bond N12-H···N20 2.17 Å | 0.007
3: C3-C4-C5-N6 -144°; C4-C5-N6-C7 -172°; C5-N6-C7-O8 60°; N10-C11-N12-C13 -80°; C11-N12-C13-C14 -175° | 0.029
4: C3-C4-C5-N6 -80°; C4-C5-N6-C7 174°; C5-N6-C7-O8 146°; N10-C11-N12-C13 -62°; C11-N12-C13-C14 172° | 0.035
5: C3-C4-C5-N6 -59°; C4-C5-N6-C7 173°; C5-N6-C7-O8 54°; N10-C11-N12-C13 -157°; C11-N12-C13-C14 65° | 0.050

**O=C(N[C@]12CCN[C@@H]1C[C@H]1CCCCC[C@H]1N2)c1cncnc1Cl**

1: O1-C2-N3-C4 6°; C2-N3-C4-C5 -76°; O1-C2-C18-C19 28°; N3 on C4 axial; C5 on C4 equatorial; N7 on C8 equatorial; C11 on C10 axial; C15 on C16 equatorial | 0.000
2: O1-C2-N3-C4 -2°; C2-N3-C4-C5 -73°; O1-C2-C18-C19 -19°; N3 on C4 axial; C5 on C4 equatorial; N7 on C8 equatorial; C11 on C10 axial; C15 on C16 equatorial | 0.042
3: O1-C2-N3-C4 -8°; C2-N3-C4-C5 -75°; O1-C2-C18-C19 -23°; N3 on C4 axial; C5 on C4 equatorial; N7 on C8 equatorial; C11 on C10 axial; C15 on C16 equatorial; hydrogen bond N17-H···O1 2.25 Å | 0.049
4: O1-C2-N3-C4 0°; C2-N3-C4-C5 -74°; O1-C2-C18-C19 -110°; N3 on C4 axial; C5 on C4 equatorial; N7 on C8 equatorial; C11 on C10 axial; C15 on C16 equatorial | 0.108
5: O1-C2-N3-C4 2°; C2-N3-C4-C5 -76°; O1-C2-C18-C19 -117°; N3 on C4 axial; C5 on C4 equatorial; N7 on C8 equatorial; C11 on C10 axial; C15 on C16 equatorial | 0.110

**N#Cc1ccc(CSCC2CCC2)cc1**

1: C5-C6-C7-S8 -67°; C6-C7-S8-C9 -60°; C7-S8-C9-C10 -69°; S8-C9-C10-C11 -64° | 0.000
2: C5-C6-C7-S8 -131°; C6-C7-S8-C9 59°; C7-S8-C9-C10 79°; S8-C9-C10-C11 -75° | 0.018
3: C5-C6-C7-S8 -68°; C6-C7-S8-C9 -59°; C7-S8-C9-C10 91°; S8-C9-C10-C11 170° | 0.021
4: C5-C6-C7-S8 -68°; C6-C7-S8-C9 -62°; C7-S8-C9-C10 178°; S8-C9-C10-C11 -68° | 0.024
5: C5-C6-C7-S8 -69°; C6-C7-S8-C9 -63°; C7-S8-C9-C10 -174°; S8-C9-C10-C11 173° | 0.029

**N#C[C@H]1CN1c1ccc(F)cc1**

conformer: shape; ΔE (eV)
1: C4-N5-C6-C7 137°; 0.000
2: C4-N5-C6-C7 -31°; 0.107

**C#CC(=C)CO/C=C/c1ccc(C#N)cc1**

conformer: shape | ΔE (eV)
1: C2-C3-C5-O6 -180°; C3-C5-O6-C7 178°; C5-O6-C7-C8 2°; C7-C8-C9-C10 20° | 0.000
2: C2-C3-C5-O6 176°; C3-C5-O6-C7 -82°; C5-O6-C7-C8 7°; C7-C8-C9-C10 -158° | 0.002
3: C2-C3-C5-O6 176°; C3-C5-O6-C7 -78°; C5-O6-C7-C8 177°; C7-C8-C9-C10 -164° | 0.033
4: C2-C3-C5-O6 -63°; C3-C5-O6-C7 178°; C5-O6-C7-C8 0°; C7-C8-C9-C10 -18° | 0.041
5: C2-C3-C5-O6 -44°; C3-C5-O6-C7 -74°; C5-O6-C7-C8 1°; C7-C8-C9-C10 23° | 0.052

**C#CC(=C)CO/C=C\c1ccc(C#N)cc1**

1: C2-C3-C5-O6 176°; C3-C5-O6-C7 -80°; C5-O6-C7-C8 172°; C7-C8-C9-C10 2° | 0.000
2: C2-C3-C5-O6 175°; C3-C5-O6-C7 -80°; C5-O6-C7-C8 164°; C7-C8-C9-C10 -174° | 0.001
3: C2-C3-C5-O6 -57°; C3-C5-O6-C7 -70°; C5-O6-C7-C8 169°; C7-C8-C9-C10 -2° | 0.039
4: C2-C3-C5-O6 -55°; C3-C5-O6-C7 -71°; C5-O6-C7-C8 163°; C7-C8-C9-C10 -3° | 0.039
5: C2-C3-C5-O6 -178°; C3-C5-O6-C7 -179°; C5-O6-C7-C8 180°; C7-C8-C9-C10 -176° | 0.048